A relaxed molecule: calculated positions (Å); atoms in the order of the SMILES, hydrogens last

{"atoms": ["C", "S", "C", "C", "O", "O", "C", "C", "C", "C", "H", "H", "H", "H", "H", "H", "H", "H", "H", "H", "H", "H", "H", "H", "H", "H"],
 "positions": [[-1.611, -1.124, 3.095], [-0.879, -2.201, 1.847], [0.241, -1.063, 1.006], [-0.434, -0.211, -0.073], [-1.26, -0.994, -0.888], [-1.22, 0.729, 0.644], [0.576, 0.506, -1.005], [1.578, 1.308, -0.176], [1.324, -0.502, -1.877], [-0.188, 1.464, -1.922], [-0.828, -0.688, 3.711], [-2.203, -0.341, 2.637], [-2.239, -1.759, 3.717], [0.718, -0.425, 1.746], [1.0, -1.694, 0.549], [-1.741, -1.585, -0.291], [-1.801, 1.143, 0.0], [2.25, 0.661, 0.387], [1.066, 1.969, 0.523], [2.191, 1.919, -0.839], [0.636, -1.057, -2.512], [1.895, -1.216, -1.284], [2.031, 0.03, -2.514], [-0.979, 0.946, -2.463], [0.501, 1.891, -2.653], [-0.62, 2.296, -1.364]]}

Bonds of each atom but hydrogen, with their lengths:
C1: S2 1.804, H11 1.087, H12 1.083, H13 1.088
S2: C1 1.804, C3 1.805
C3: S2 1.805, C4 1.532, H14 1.087, H15 1.088
C4: C3 1.532, O5 1.400, O6 1.420, C7 1.550
O5: C4 1.400, H16 0.968
O6: C4 1.420, H17 0.961
C7: C4 1.550, C8 1.528, C9 1.528, C10 1.530
C8: C7 1.528, H18 1.090, H19 1.090, H20 1.090
C9: C7 1.528, H21 1.088, H22 1.090, H23 1.090
C10: C7 1.530, H24 1.089, H25 1.092, H26 1.091

SMILES: CSCC(O)(O)C(C)(C)C